Isomers, computed (gas phase, 298.15 K):

C5H6O3 (±1.5 kJ/mol):

| isomer | ΔH relative to the lowest isomer listed (kJ/mol) |
| --- | --- |
| CC#CCOC(=O)O | 0.0 |
| C#CCCOC(=O)O | 2.3 |
| C#CCOC(=O)OC | 63.2 |
| C#CCOCC(=O)O | 76.8 |
| OOCc1ccco1 | 227.7 |

C14H10N2S (±3 kJ/mol):

| isomer | ΔH relative to the lowest isomer listed (kJ/mol) |
| --- | --- |
| c1ccc2c(Sc3cncnc3)cccc2c1 | 0.0 |
| c1ccc2c(Sc3cnccn3)cccc2c1 | 9.9 |
| c1csc(-c2ncccc2-c2ccncc2)c1 | 21.2 |
| N#Cc1ccc([C@H](C#N)Cc2cccs2)cc1 | 47.8 |
| N#Cc1ccc(C(=S)Cc2ccncc2)cc1 | 69.9 |
| N#Cc1ccc(/N=C/C=C/c2cccs2)cc1 | 104.4 |

C16H26N6O2 (±4 kJ/mol):

| isomer | ΔH relative to the lowest isomer listed (kJ/mol) |
| --- | --- |
| C=C[C@H]1CCN([C@H](OCC)N(CNC(N)=O)c2ccnc(C)n2)C1 | 0.0 |
| CC(=O)N(C)[C@H]1NC[C@H](CNc2cnccn2)[C@@]2(O)CCC[C@H]2N1 | 17.3 |
| CN(CC(=O)O)c1cnnnc1N(C)[C@@H]1C[C@@H]2CCNCC[C@@H]2C1 | 205.6 |

C10H13NO2Si (±1 kJ/mol):

| isomer | ΔH relative to the lowest isomer listed (kJ/mol) |
| --- | --- |
| Nc1ccc([C@H]2COC(=O)[C@@H]2[SiH3])cc1 | 0.0 |
| Nc1ccc([C@H]2COC(=O)[C@H]2[SiH3])cc1 | 1.0 |